## Computed tautomeric equilibria (isolated molecules, 298.15 K, from a machine-learned potential, ±0.02 eV)

tautomer A	tautomer B	ΔH (A to B) (eV)	ΔG (A to B) (eV)
CC(=O)CC=CC[N+](=O)[O-]	C=C(O)CC=CC[N+](=O)[O-]	0.499	0.541
CC(=O)CC=CC[N+](=O)[O-]	CC(O)=CC=CC=[N+]([O-])O	0.441	0.489
CC(=O)CC=CC[N+](=O)[O-]	C=C(O)C=CCC=[N+]([O-])O	0.863	0.908
CC(=O)CC=CC[N+](=O)[O-]	C=C(O)CC=CC=[N+]([O-])O	0.773	0.817
COC(=O)C(C)CCCN	COC(O)=C(C)CCCN	0.876	0.911